Bond dissociation enthalpy by substituent (computed, isolated molecules, 298.15 K, ±0.5 kcal/mol)

| substituent | molecule | product | bond dissociation enthalpy (kcal/mol) |
| --- | --- | --- | --- |
| vinyl | C=CCNCC1CC1 | [CH2]C=C + [NH]CC1CC1 | 68.1 |
| phenyl | c1ccc(CNCC2CC2)cc1 | [CH2]c1ccccc1 + [NH]CC1CC1 | 70.7 |
| ethynyl | C#CCNCC1CC1 | C#C[CH2] + [NH]CC1CC1 | 71.2 |
| cyano | N#CCNCC1CC1 | [CH2]C#N + [NH]CC1CC1 | 75.6 |
| methylthio | CSCNCC1CC1 | [CH2]SC + [NH]CC1CC1 | 76.0 |
| formyl | O=CCNCC1CC1 | [CH2]C=O + [NH]CC1CC1 | 76.1 |
| dimethylamino | CN(C)CNCC1CC1 | [CH2]N(C)C + [NH]CC1CC1 | 77.1 |
| acetyl | CC(=O)CNCC1CC1 | [CH2]C(C)=O + [NH]CC1CC1 | 77.8 |
| amino | NCNCC1CC1 | [CH2]N + [NH]CC1CC1 | 78.2 |
| mercapto | SCNCC1CC1 | [CH2]S + [NH]CC1CC1 | 78.7 |
| acetamido | CC(=O)NCNCC1CC1 | [CH2]NC(C)=O + [NH]CC1CC1 | 79.1 |
| carboxy | O=C(O)CNCC1CC1 | [CH2]C(=O)O + [NH]CC1CC1 | 79.2 |
| methoxycarbonyl | COC(=O)CNCC1CC1 | [CH2]C(=O)OC + [NH]CC1CC1 | 79.6 |
| cyclopropyl | C1CC1CNCC1CC1 | [CH2]C1CC1 + [NH]CC1CC1 | 80.4 |
| H | CNCC1CC1 | [CH3] + [NH]CC1CC1 | 81.5 |
| carbamoyl | NC(=O)CNCC1CC1 | [CH2]C(N)=O + [NH]CC1CC1 | 81.7 |
| methyl | CCNCC1CC1 | [CH2]C + [NH]CC1CC1 | 82.4 |
| ethyl | CCCNCC1CC1 | [CH2]CC + [NH]CC1CC1 | 82.5 |
| isopropyl | CC(C)CNCC1CC1 | [CH2]C(C)C + [NH]CC1CC1 | 82.8 |
| tert-butyl | CC(C)(C)CNCC1CC1 | [CH2]C(C)(C)C + [NH]CC1CC1 | 83.3 |
| aminomethyl | NCCNCC1CC1 | [CH2]CN + [NH]CC1CC1 | 83.7 |
| benzyl | c1ccc(CCNCC2CC2)cc1 | [CH2]Cc1ccccc1 + [NH]CC1CC1 | 84.4 |
| methoxy | COCNCC1CC1 | [CH2]OC + [NH]CC1CC1 | 84.4 |
| hydroxy | OCNCC1CC1 | [CH2]O + [NH]CC1CC1 | 84.6 |
| trifluoromethyl | FC(F)(F)CNCC1CC1 | [CH2]C(F)(F)F + [NH]CC1CC1 | 85.0 |
| hydroxymethyl | OCCNCC1CC1 | [CH2]CO + [NH]CC1CC1 | 85.1 |
| methylsulfonyl | CS(=O)(=O)CNCC1CC1 | [CH2]S(C)(=O)=O + [NH]CC1CC1 | 86.3 |
| chloro | ClCNCC1CC1 | [CH2]Cl + [NH]CC1CC1 | 86.9 |
| nitro | O=[N+]([O-])CNCC1CC1 | [CH2][N+](=O)[O-] + [NH]CC1CC1 | 88.5 |
| acetoxy | CC(=O)OCNCC1CC1 | [CH2]OC(C)=O + [NH]CC1CC1 | 88.6 |
| bromo | BrCNCC1CC1 | [CH2]Br + [NH]CC1CC1 | 88.7 |
| fluoro | FCNCC1CC1 | [CH2]F + [NH]CC1CC1 | 92.4 |

| substituent | molecule | product | bond dissociation enthalpy (kcal/mol) |
| --- | --- | --- | --- |
| acetoxy | CC(=O)ON1CC(N(C)C)CC1=O | CC(=O)ON1C[C](N(C)C)CC1=O + [H] | 90.7 |
| carboxy | CN(C)C1CC(=O)N(C(=O)O)C1 | CN(C)[C]1CC(=O)N(C(=O)O)C1 + [H] | 90.8 |
| formyl | CN(C)C1CC(=O)N(C=O)C1 | CN(C)[C]1CC(=O)N(C=O)C1 + [H] | 90.9 |
| cyano | CN(C)C1CC(=O)N(C#N)C1 | CN(C)[C]1CC(=O)N(C#N)C1 + [H] | 90.9 |
| vinyl | C=CN1CC(N(C)C)CC1=O | C=CN1C[C](N(C)C)CC1=O + [H] | 91.0 |
| acetyl | CC(=O)N1CC(N(C)C)CC1=O | CC(=O)N1C[C](N(C)C)CC1=O + [H] | 91.0 |
| carbamoyl | CN(C)C1CC(=O)N(C(N)=O)C1 | CN(C)[C]1CC(=O)N(C(N)=O)C1 + [H] | 91.0 |
| methylsulfonyl | CN(C)C1CC(=O)N(S(C)(=O)=O)C1 | CN(C)[C]1CC(=O)N(S(C)(=O)=O)C1 + [H] | 91.1 |
| ethynyl | C#CN1CC(N(C)C)CC1=O | C#CN1C[C](N(C)C)CC1=O + [H] | 91.1 |
| methoxycarbonyl | COC(=O)N1CC(N(C)C)CC1=O | COC(=O)N1C[C](N(C)C)CC1=O + [H] | 91.1 |
| dimethylamino | CN(C)C1CC(=O)N(N(C)C)C1 | CN(C)[C]1CC(=O)N(N(C)C)C1 + [H] | 91.2 |
| methyl | CN1CC(N(C)C)CC1=O | CN(C)[C]1CC(=O)N(C)C1 + [H] | 91.2 |
| H | CN(C)C1CNC(=O)C1 | CN(C)[C]1CNC(=O)C1 + [H] | 91.2 |
| nitro | CN(C)C1CC(=O)N([N+](=O)[O-])C1 | CN(C)[C]1CC(=O)N([N+](=O)[O-])C1 + [H] | 91.3 |
| benzyl | CN(C)C1CC(=O)N(Cc2ccccc2)C1 | CN(C)[C]1CC(=O)N(Cc2ccccc2)C1 + [H] | 91.3 |
| trifluoromethyl | CN(C)C1CC(=O)N(C(F)(F)F)C1 | CN(C)[C]1CC(=O)N(C(F)(F)F)C1 + [H] | 91.3 |
| phenyl | CN(C)C1CC(=O)N(c2ccccc2)C1 | CN(C)[C]1CC(=O)N(c2ccccc2)C1 + [H] | 91.3 |
| mercapto | CN(C)C1CC(=O)N(S)C1 | CN(C)[C]1CC(=O)N(S)C1 + [H] | 91.3 |
| ethyl | CCN1CC(N(C)C)CC1=O | CCN1C[C](N(C)C)CC1=O + [H] | 91.3 |
| methylthio | CSN1CC(N(C)C)CC1=O | CSN1C[C](N(C)C)CC1=O + [H] | 91.3 |
| hydroxymethyl | CN(C)C1CC(=O)N(CO)C1 | CN(C)[C]1CC(=O)N(CO)C1 + [H] | 91.3 |
| aminomethyl | CN(C)C1CC(=O)N(CN)C1 | CN(C)[C]1CC(=O)N(CN)C1 + [H] | 91.3 |
| isopropyl | CC(C)N1CC(N(C)C)CC1=O | CC(C)N1C[C](N(C)C)CC1=O + [H] | 91.3 |
| acetamido | CC(=O)NN1CC(N(C)C)CC1=O | CC(=O)NN1C[C](N(C)C)CC1=O + [H] | 91.4 |
| tert-butyl | CN(C)C1CC(=O)N(C(C)(C)C)C1 | CN(C)[C]1CC(=O)N(C(C)(C)C)C1 + [H] | 91.4 |
| amino | CN(C)C1CC(=O)N(N)C1 | CN(C)[C]1CC(=O)N(N)C1 + [H] | 91.4 |
| cyclopropyl | CN(C)C1CC(=O)N(C2CC2)C1 | CN(C)[C]1CC(=O)N(C2CC2)C1 + [H] | 91.4 |
| bromo | CN(C)C1CC(=O)N(Br)C1 | CN(C)[C]1CC(=O)N(Br)C1 + [H] | 91.6 |
| chloro | CN(C)C1CC(=O)N(Cl)C1 | CN(C)[C]1CC(=O)N(Cl)C1 + [H] | 91.6 |
| methoxy | CON1CC(N(C)C)CC1=O | CON1C[C](N(C)C)CC1=O + [H] | 91.7 |
| hydroxy | CN(C)C1CC(=O)N(O)C1 | CN(C)[C]1CC(=O)N(O)C1 + [H] | 91.8 |
| fluoro | CN(C)C1CC(=O)N(F)C1 | CN(C)[C]1CC(=O)N(F)C1 + [H] | 91.9 |

| substituent | molecule | product | bond dissociation enthalpy (kcal/mol) |
| --- | --- | --- | --- |
| bromo | OCCCCBr | OCC[CH]CBr + [H] | 95.3 |
| aminomethyl | NCCCCCO | NCC[CH]CCO + [H] | 95.6 |
| methylsulfonyl | CS(=O)(=O)CCCCO | CS(=O)(=O)C[CH]CCO + [H] | 95.8 |
| hydroxymethyl | OCCCCCO | OCC[CH]CCO + [H] | 96.5 |
| methoxycarbonyl | COC(=O)CCCCO | COC(=O)C[CH]CCO + [H] | 96.8 |
| formyl | O=CCCCCO | O=CC[CH]CCO + [H] | 96.8 |
| methylthio | CSCCCCO | CSC[CH]CCO + [H] | 96.9 |
| chloro | OCCCCCl | OCC[CH]CCl + [H] | 97.2 |
| hydroperoxy | OCCCCOO | OCC[CH]COO + [H] | 97.3 |
| dimethylamino | CN(C)CCCCO | CN(C)C[CH]CCO + [H] | 97.6 |
| mercapto | OCCCCS | OCC[CH]CS + [H] | 97.7 |
| tert-butyl | CC(C)(C)CCCCO | CC(C)(C)C[CH]CCO + [H] | 97.7 |
| amino | NCCCCO | NC[CH]CCO + [H] | 98.2 |
| benzyl | OCCCCCc1ccccc1 | OCC[CH]CCc1ccccc1 + [H] | 98.2 |
| acetoxy | CC(=O)OCCCCO | CC(=O)OC[CH]CCO + [H] | 98.3 |
| phenyl | OCCCCc1ccccc1 | OCC[CH]Cc1ccccc1 + [H] | 98.3 |
| fluoro | OCCCCF | OCC[CH]CF + [H] | 98.3 |
| acetyl | CC(=O)CCCCO | CC(=O)C[CH]CCO + [H] | 98.4 |
| H | CCCCO (1-butanol) | C[CH]CCO + [H] | 98.4 |
| cyclopropyl | OCCCCC1CC1 | OCC[CH]CC1CC1 + [H] | 98.5 |
| methyl | CCCCCO | CC[CH]CCO + [H] | 98.6 |
| methylperoxy | COOCCCCO | COOC[CH]CCO + [H] | 98.6 |
| methoxy | COCCCCO | COC[CH]CCO + [H] | 98.6 |
| isopropyl | CC(C)CCCCO | CC(C)C[CH]CCO + [H] | 98.7 |
| hydroxy | OCCCCO | OC[CH]CCO + [H] | 98.8 |
| carbamoyl | NC(=O)CCCCO | NC(=O)C[CH]CCO + [H] | 98.8 |
| ethyl | CCCCCCO | CCC[CH]CCO + [H] | 98.8 |
| carboxy | O=C(O)CCCCO | O=C(O)C[CH]CCO + [H] | 98.8 |
| vinyl | C=CCCCCO | C=CC[CH]CCO + [H] | 99.0 |
| ethynyl | C#CCCCCO | C#CC[CH]CCO + [H] | 99.1 |
| nitro | O=[N+]([O-])CCCCO | O=[N+]([O-])C[CH]CCO + [H] | 99.1 |
| acetamido | CC(=O)NCCCCO | CC(=O)NC[CH]CCO + [H] | 99.1 |
| cyano | N#CCCCCO | N#CC[CH]CCO + [H] | 99.2 |
| trifluoromethyl | OCCCCC(F)(F)F | OCC[CH]CC(F)(F)F + [H] | 99.4 |